## Isomers, computed (gas phase, 298.15 K)

### C14H19NO (±1.1 kJ/mol)

isomer,enthalpy above the lowest of these (kJ/mol)
CC(=O)C/C=C\N(C)Cc1ccc(C)cc1,13
CC(=O)C/C=C/N(C)Cc1ccc(C)cc1,0

### C12H14N4O5S2 (±1.4 kJ/mol)

isomer,enthalpy above the lowest of these (kJ/mol)
C[C@H](NS(=O)(=O)c1ccncc1)[C@@H](C(=O)CO)c1nnsc1O,0
C[C@H](NS(=O)(=O)c1ccncc1)[C@H](C(=O)CO)c1nnsc1O,2

### C15H26N2O2 (±3 kJ/mol)

isomer,enthalpy above the lowest of these (kJ/mol)
C(=C/N1CCCN1)/[C@H]1CCO[C@@H]2CCCOCC[C@H]12,192
CN[C@H]1C[C@H]2CC[C@H]2[C@H]1C(=O)O[C@@H]1CCCCCN1,0

### C6H14OSSi (±1.7 kJ/mol)

isomer,enthalpy above the lowest of these (kJ/mol)
CC(C)COC(=S)C[SiH3],116
CC(=S)OC[Si](C)(C)C,19
COC(=S)C[Si](C)(C)C,0

### C10H13F2N3O3S (±3 kJ/mol)

isomer,enthalpy above the lowest of these (kJ/mol)
CN[C@](O)(Cc1cc(C#N)[nH]c1C(F)F)S(C)(=O)=O,0
CCOCOc1ncnc(SCC(F)F)c1/C=N/O,127

### C8H12S (±0.8 kJ/mol)

isomer,enthalpy above the lowest of these (kJ/mol)
C#C[C@@H]1CC[C@H](S)CC1,0
C#C[C@@H]1CC[C@@H](S)CC1,0

### C10H13NO2 (±1 kJ/mol)

isomer,enthalpy above the lowest of these (kJ/mol)
COCC/C(O)=C\c1ccncc1,11
COCC/C(O)=C/c1ccncc1,0

### C15H18F3NO3S (±1.4 kJ/mol)

isomer,enthalpy above the lowest of these (kJ/mol)
Oc1ccc2c(c1)COC[C@H]2S[C@@H]1CCN[C@@H](OC(F)(F)F)C1,0
Oc1ccc2c(c1)COC[C@H]2S[C@@H]1CCN[C@H](OC(F)(F)F)C1,9
Oc1ccc2c(c1)COC[C@H]2S[C@H]1CCN[C@H](OC(F)(F)F)C1,10